**Bonds broken and formed, computed (gas phase, 298.15 K, bond dissociation enthalpies in kcal/mol, ±0.6 kcal/mol)**

CC(C)C1(O)C(C(F)(F)F)C1(C)S + chlorine (ClCl) -> hydrogen chloride (Cl) + CC(CCl)C1(O)C(C(F)(F)F)C1(C)S: ΔH -27.6 kcal/mol
  broken: H-C in CC(C)C1(O)C(C(F)(F)F)C1(C)S 102.7, Cl-Cl in chlorine (ClCl) 57.8
  formed: H-Cl in hydrogen chloride (Cl) 103.0, C-Cl in CC(CCl)C1(O)C(C(F)(F)F)C1(C)S 85.1